**Reaction enthalpies from bond strengths, calculated (isolated molecules, 298.15 K, bond dissociation enthalpies in kcal/mol, ±0.5 kcal/mol)**

CC(=O)C=CCC(C)=O + chlorine, ClCl → hydrogen chloride, Cl + CC(=O)C=CCC(=O)CCl; broken H-C in CC(=O)C=CCC(C)=O 96.8, Cl-Cl in chlorine, ClCl 57.8; formed H-Cl in hydrogen chloride, Cl 103.0, C-Cl in CC(=O)C=CCC(=O)CCl 76.3; ΔH 154.6 - 179.3 = -24.7 kcal/mol